Computed conformers of C#C[C@H]1CCC[C@H](N)C1 (isolated molecules, atoms numbered as in the SMILES, hydrogens last, machine-learned potential, ±0.004 eV):

| conformer | shape | relative energy (eV) |
| --- | --- | --- |
| 1 | C6-C7-N8-H19 60°; C2 on C3 axial; N8 on C7 equatorial | 0.000 |
| 2 | C6-C7-N8-H19 60°; C2 on C3 equatorial; N8 on C7 axial | 0.010 |
| 3 | C6-C7-N8-H19 -59°; C2 on C3 axial; N8 on C7 equatorial | 0.015 |
| 4 | C6-C7-N8-H19 179°; C2 on C3 equatorial; N8 on C7 axial | 0.061 |
| 5 | C6-C7-N8-H19 -57°; C2 on C3 equatorial; N8 on C7 axial | 0.067 |